Geometry (computed, gas phase, Å, at the energy minimum)

18
C6H9BrOS
C -0.1245 -1.4865 -0.8390
H -1.4661 -1.4359 0.8122
H -0.0267 -2.4353 1.0553
O 0.3891 -2.4078 -1.4209
C -0.3857 -1.4917 0.6516
Br -0.1783 -0.1819 -3.3966
C -0.1464 1.0145 0.6767
H -1.2204 1.1520 0.8340
H -0.1923 1.9331 -1.2822
H 1.2200 0.9291 -0.9851
C 0.2891 -0.2926 1.3258
H -1.6258 -0.0863 -1.4079
C -0.5432 -0.1814 -1.5021
H 1.3744 -0.3870 1.2342
H 1.8545 2.1656 1.1904
H 0.0569 -0.2777 2.3891
C 0.1418 1.0052 -0.8230
S 0.5836 2.4647 1.4874

Structure: O=C1CC[C@@H](S)C[C@H]1Br

35
C15H12N4O3S
H -3.9158 0.6398 2.8206
C -1.9812 -0.5505 -1.4789
C -0.2325 2.0513 1.2989
S 0.9394 0.8888 0.7004
N -1.5051 -1.5064 -2.2316
N -1.3019 0.2058 -0.5777
C 4.6892 -2.1026 -0.8750
H -3.5631 -0.9875 2.1724
C -3.3764 0.0759 2.0611
H 2.1973 -3.8827 -3.3124
C 1.7326 -3.0987 -2.7320
C 2.5469 -2.3811 -1.8185
C -1.8665 3.9537 2.1828
O -2.6984 4.8905 2.6447
O -1.1079 -0.4962 2.5691
H 4.7536 -1.0413 -1.1205
H -3.7207 0.4305 1.0909
H 0.9556 3.7150 0.6398
H 2.6207 -0.8178 -0.3531
H 4.3368 -2.2188 0.1509
H -2.2864 5.7399 2.4508
C 0.4063 -2.8046 -2.8642
C 0.0518 3.4021 1.1472
N -2.2730 2.6999 2.3529
C 0.6398 -1.0611 -1.1866
H 5.6656 -2.5617 -0.9805
C -1.4449 1.7483 1.9311
O 3.8383 -2.7810 -1.7823
C 2.0144 -1.3708 -1.0540
H -3.0351 -0.3236 -1.5710
C -0.0225 -0.0410 -0.4447
N -0.7451 4.3674 1.6033
H -0.2283 -3.3433 -3.5524
C -0.1763 -1.7735 -2.0868
C -1.9074 0.3354 2.2053

Structure: COc1ccc2ncnc(Sc3cnc(O)nc3C(C)=O)c2c1

48
C15H26ClN2OPS2
H -3.2940 -1.8187 -4.0680
H -2.7932 1.8167 4.8466
H -2.0947 1.9001 1.1742
H 0.7311 1.8794 3.6452
S -2.2186 -0.9707 0.5787
C 2.7606 1.3192 -2.2686
P 2.5753 0.9752 -0.4756
N -1.4812 -1.7831 -1.9426
H 5.0136 0.6259 -0.5566
C -1.3816 1.7501 3.2146
C -2.3902 2.2095 2.1759
C 0.2707 -0.7642 1.1266
H 3.6146 0.7913 -2.6971
H -0.1218 -0.4816 -2.8049
O -3.9246 -1.4927 -2.0618
C -1.0795 -1.3823 -0.6565
H 4.5781 2.2555 -0.0079
H -1.8186 0.0101 -3.0326
H -2.8897 -3.1594 -1.2752
H 3.3884 -1.1846 -1.2418
C -1.1290 -0.8376 -3.0010
H 2.8901 2.3901 -2.4203
H -2.4598 3.2970 2.1907
H 0.5466 -3.1541 -1.9089
H -1.1313 -1.3487 -3.9611
C 0.0318 2.2096 2.8823
H 1.8544 1.0108 -2.7881
C -2.7700 -2.3577 -1.9936
S -1.3152 -0.0929 3.3265
C 1.4870 -2.8119 -1.4850
Cl 0.1698 4.0005 2.8112
H -3.3714 1.7898 2.3925
H 2.8705 -1.2755 0.4397
C -3.6165 -2.3416 -3.1778
N 1.3472 -1.4233 -1.0534
C 2.5987 -0.8786 -0.5513
C -0.9643 -0.5866 1.6927
H 4.4291 0.8955 1.0993
C -1.7947 2.1847 4.6153
C 4.3184 1.1998 0.0590
H 2.2601 -2.8693 -2.2496
H 1.7645 -3.4705 -0.6525
H -4.3096 -3.1575 -3.3397
H 0.3482 1.8470 1.9075
C 0.2229 -1.2071 -0.2235
H -1.8005 3.2723 4.6702
H 1.1787 -0.5850 1.6804
H -1.1004 1.8052 5.3660

Structure: CN(CP(C)C)c1cc(SC(C)(C)CCl)sc1N(C)[C@@H]1CO1